Computed deprotonation enthalpies of Nc1ccc(C(Cl)Cl)cc1 (gas phase, 298.15 K, machine-learned potential, ±0.5 kcal/mol)

ion formed,atom,deprotonation enthalpy (kcal/mol)
[NH-]c1ccc(C(Cl)Cl)cc1,N,354.6